## Computed geometry and vibrations (isolated molecules, Å, at the energy minimum)

### C#CCC[C@@H](C#N)C(F)(F)F, C7H6F3N

Vibrational wavenumbers, cm⁻¹: 37, 60, 82, 129, 162, 176, 235, 301, 341, 343, 377, 454, 529, 537, 578, 588, 653, 665, 715, 783, 865, 918, 941, 1028, 1081, 1110, 1167, 1208, 1226, 1266, 1301, 1342, 1369, 1387, 1402, 1488, 1499, 2177, 2302, 3055, 3071, 3078, 3102, 3133, 3462
Zero-point energy: 309 kJ/mol
Entropy at 298.15 K (vibrations below 60 cm^-1 counted as 60): 435.0 J/(mol K)
Rotational constants (GHz): 1.572, 0.750, 0.642

17
C#CCC[C@@H](C#N)C(F)(F)F
N -2.80 -0.87 -0.42
H 0.11 1.80 1.98
C -0.25 -0.34 -0.73
C 0.09 0.96 0.00
C -1.67 -0.66 -0.58
H 1.98 -1.87 2.95
F 1.42 -0.07 -2.34
H -1.18 0.64 1.72
H -0.52 1.77 -0.39
C 0.11 -0.27 -2.20
F -0.52 0.73 -2.82
H 0.33 -1.16 -0.30
C 1.38 -1.10 2.54
C 0.69 -0.21 2.10
C -0.13 0.84 1.51
H 1.14 1.19 -0.20
F -0.20 -1.40 -2.83

### C#CCC[C@@H](C#N)c1ccco1, C10H9NO

Vibrational wavenumbers, cm⁻¹: 37, 46, 76, 113, 129, 154, 232, 293, 317, 341, 355, 480, 540, 561, 609, 649, 656, 659, 745, 754, 829, 843, 867, 885, 898, 933, 971, 1025, 1030, 1075, 1094, 1106, 1170, 1201, 1231, 1246, 1263, 1326, 1352, 1376, 1382, 1429, 1487, 1494, 1550, 1642, 2176, 2298, 3040, 3050, 3065, 3096, 3123, 3262, 3272, 3295, 3462
Zero-point energy: 428 kJ/mol
Entropy at 298.15 K (vibrations below 60 cm^-1 counted as 60): 444.8 J/(mol K)
Rotational constants (GHz): 1.592, 0.596, 0.482

21
C#CCC[C@@H](C#N)c1ccco1
H -1.53 0.52 4.26
C -0.40 -0.22 -0.28
C 1.33 -0.88 -2.03
C -0.29 1.57 2.81
N -1.91 -2.29 -0.83
H -0.69 0.60 -0.95
C 0.78 1.23 -3.57
O 0.03 1.35 1.51
H 2.37 -1.17 -2.16
C -0.62 0.21 1.13
H 1.68 0.28 -0.25
C 1.04 0.26 -2.90
H 0.72 -1.74 -2.34
H 0.57 2.07 -4.18
C -1.33 -0.29 2.17
C -1.26 -1.36 -0.58
C -1.12 0.60 3.27
H 1.35 -1.43 0.05
H -1.94 -1.18 2.14
C 1.07 -0.57 -0.56
H 0.15 2.44 3.26